# Computed isomers (isolated molecules, 298.15 K)

## C6H12BNO2 (±0.8 kJ/mol)

isomer	enthalpy above the lowest of these (kJ/mol)
OB(O)[C@@H]1C[N@@]1C1CCC1	0
OB(O)[C@@H]1C[N@]1C1CCC1	0

## C9H11BN2O5 (±3 kJ/mol)

isomer	enthalpy above the lowest of these (kJ/mol)
N=C(CB(O)O)OCc1ccc([N+](=O)[O-])cc1	81
O=C(CB(O)O)NCc1ccc([N+](=O)[O-])cc1	0

## C10H23N3 (±1 kJ/mol)

isomer	enthalpy above the lowest of these (kJ/mol)
CN(C)[C@@H]1CC[C@H](N(C)C)[C@H](N)C1	24
CN(C)[C@@H]1CC[C@@H](N(C)C)[C@@H](N)C1	5
CN(C)[C@@H]1CC[C@@H](N(C)C)[C@H](N)C1	0

## C6H8N2O2 (±0.8 kJ/mol)

isomer	enthalpy above the lowest of these (kJ/mol)
C/N=C(\CC#N)C(=O)OC	1
C/N=C(/CC#N)C(=O)OC	0

## C15H16N4 (±3 kJ/mol)

isomer	enthalpy above the lowest of these (kJ/mol)
N#Cc1c(C[C@@]23CCC[C@@H]2CC3)ccc2[nH]nnc12	12
Cc1cccc(/C=C/[C@@H]2NCNc3nnccc32)c1	0

## C10H9F2NO (±1 kJ/mol)

isomer	enthalpy above the lowest of these (kJ/mol)
O=C(CCF)/N=C\c1ccc(F)cc1	11
O=C(CCF)/N=C/c1ccc(F)cc1	0

## C16H27NO3S (±1.3 kJ/mol)

isomer	enthalpy above the lowest of these (kJ/mol)
C=C[C@@H]1S[C@@]2(O)CCC[C@@H]2[C@H]1CN[C@]1(O)COC[C@@H](C)C1	34
C=C[C@@H]1S[C@@]2(O)CCC[C@@H]2[C@H]1CN[C@]1(O)COC[C@H](C)C1	16
C=C[C@@H]1S[C@@]2(O)CCC[C@H]2[C@H]1CN[C@@]1(O)COC[C@H](C)C1	6
C=C[C@@H]1S[C@]2(O)CCC[C@@H]2[C@H]1CN[C@]1(O)COC[C@@H](C)C1	0

## C6H11FN4O2S (±1 kJ/mol)

isomer	enthalpy above the lowest of these (kJ/mol)
N[C@@H](CO)CO[C@@H](N)c1nnc(F)s1	2
N[C@@H](CO)CO[C@H](N)c1nnc(F)s1	0